Conformers of C#CCC(=O)[C@H](O)c1ccc(C#N)cc1 (calculated, gas phase, atoms numbered as in the SMILES, hydrogens last, machine-learned potential, ±0.4 kJ/mol)

| conformer | shape | ΔE (kJ/mol) |
| --- | --- | --- |
| 1 | C2-C3-C4-O5 -131°; C3-C4-C6-O7 -178°; C4-C6-O7-H20 0°; C4-C6-C8-C9 85°; hydrogen bond O7-H···O5 1.98 Å | 0.00 |
| 2 | C2-C3-C4-O5 91°; C3-C4-C6-O7 179°; C4-C6-O7-H20 5°; C4-C6-C8-C9 81°; hydrogen bond O7-H···O5 1.98 Å | 6.51 |